Distorted molecules, calculated positions (Å) and forces (eV/Å, ±0.009). Atoms in the order of the SMILES, hydrogens last

O=C(Br)CCC(=O)c1ccco1

Energy above the relaxed shape: 4.03 eV

Positions:
O1 1.00 1.16 -2.50
C2 1.26 -0.13 -2.79
Br3 2.71 -0.46 -4.23
C4 0.73 -1.14 -2.08
C5 -0.22 -0.86 -1.04
C6 0.60 -0.29 0.18
O7 1.76 -0.32 0.26
C8 -0.25 0.40 1.19
C9 0.16 0.97 2.47
C10 -0.95 1.30 3.13
C11 -2.08 0.87 2.14
O12 -1.68 0.38 1.11
H13 1.67 -1.92 -1.84
H14 0.13 -1.73 -2.99
H15 -0.93 -0.08 -1.37
H16 -0.78 -1.70 -0.60
H17 1.10 0.93 2.88
H18 -1.13 1.91 3.95
H19 -3.15 0.99 2.22

Forces:
O1 1.46 -7.28 -2.19
C2 1.84 12.18 -0.76
Br3 -1.47 0.03 1.26
C4 0.15 -8.81 -2.37
C5 -0.59 1.03 3.17
C6 -6.26 1.26 -0.30
O7 4.35 -0.42 0.33
C8 1.53 -0.32 0.96
C9 -1.57 -1.99 -3.63
C10 -5.38 -1.38 -3.86
C11 -0.85 4.53 8.81
O12 5.37 -2.47 -4.86
H13 -2.59 1.82 -0.29
H14 1.43 0.84 2.07
H15 0.17 -0.33 0.25
H16 0.39 0.27 -0.85
H17 2.13 0.23 0.19
H18 -0.24 0.73 1.78
H19 0.13 0.08 0.29

NCCC=C=CCO

Energy above the relaxed shape: 0.29 eV

Positions:
N1 0.87 -1.30 -0.42
C2 1.57 -0.01 -0.67
C3 1.81 0.80 0.59
C4 0.46 1.23 1.24
C5 -0.66 1.08 0.62
C6 -1.72 0.89 -0.10
C7 -2.41 -0.52 -0.09
O8 -2.00 -1.23 -1.25
H9 1.47 -2.08 -0.39
H10 0.46 -1.29 0.48
H11 2.54 -0.26 -1.18
H12 0.95 0.54 -1.38
H13 2.36 0.22 1.31
H14 2.36 1.64 0.31
H15 0.51 1.62 2.26
H16 -2.08 1.60 -0.81
H17 -3.48 -0.43 -0.12
H18 -2.13 -1.04 0.81
H19 -1.03 -1.39 -1.20

Forces:
N1 -0.37 0.85 -0.84
C2 0.77 -1.42 -0.44
C3 -2.23 -0.56 -0.03
C4 2.61 -0.14 0.76
C5 -1.24 0.36 -0.60
C6 -0.87 -1.94 0.31
C7 1.66 1.11 -0.63
O8 0.38 -0.23 -0.02
H9 1.05 -0.76 -0.28
H10 -0.71 0.25 1.14
H11 -0.88 0.44 0.46
H12 0.11 0.26 0.01
H13 0.48 -0.35 0.43
H14 0.88 1.39 -0.11
H15 -0.11 0.02 -0.28
H16 -0.17 0.49 -0.30
H17 -0.63 0.07 -0.14
H18 0.09 -0.13 0.40
H19 -0.80 0.29 0.18

N#C[C@@](N)(CCF)C1CCC1

Energy above the relaxed shape: 3.54 eV

Positions:
N1 -1.96 2.01 1.48
C2 -1.17 1.41 0.71
C3 -0.40 0.59 -0.09
N4 -1.09 -0.10 -1.30
C5 0.86 1.46 -0.65
C6 0.30 2.68 -1.33
F7 -0.35 2.54 -2.41
C8 0.24 -0.56 0.78
C9 1.23 -1.57 0.11
C10 0.47 -2.69 1.07
C11 -0.76 -1.70 1.22
H12 -1.48 0.71 -1.96
H13 -2.04 -0.29 -0.87
H14 1.39 1.59 0.27
H15 1.36 0.77 -1.33
H16 -0.15 3.36 -0.71
H17 1.28 3.21 -1.55
H18 0.72 -0.05 1.75
H19 0.85 -1.75 -0.92
H20 2.18 -1.46 0.25
H21 1.07 -2.78 2.14
H22 0.28 -3.71 0.63
H23 -1.42 -1.96 0.58
H24 -1.25 -1.53 2.11

Forces:
N1 5.11 -3.56 -4.85
C2 -7.13 4.66 6.25
C3 3.78 -2.28 -3.15
N4 -2.99 3.13 0.88
C5 -3.62 -2.18 0.25
C6 7.24 1.37 2.81
F7 -2.95 -1.37 -4.40
C8 -0.56 1.11 1.32
C9 -8.31 -1.98 0.22
C10 1.50 0.26 1.91
C11 6.82 1.17 2.22
H12 1.66 -1.90 1.56
H13 1.36 -0.54 -0.69
H14 0.73 0.90 -0.07
H15 0.21 0.27 -0.01
H16 -1.60 1.13 1.92
H17 -0.83 -0.02 -0.30
H18 -0.95 -1.14 -1.93
H19 0.78 0.18 0.58
H20 5.79 0.74 0.50
H21 -1.46 0.09 -2.86
H22 0.31 1.23 0.57
H23 -4.35 -1.30 -4.89
H24 -0.55 0.02 2.19

COC[C@@H](Cl)Cc1ccc(F)cc1

Energy above the relaxed shape: 1.83 eV

Positions:
C1 -3.31 0.22 -0.57
O2 -1.98 0.18 -1.38
C3 -1.19 1.31 -0.84
C4 0.11 1.27 -1.66
Cl5 1.19 2.68 -1.05
C6 0.86 0.01 -1.50
C7 1.14 -0.50 -0.13
C8 0.25 -1.37 0.44
C9 0.49 -1.76 1.89
C10 1.66 -1.29 2.53
F11 1.86 -1.67 3.78
C12 2.46 -0.49 1.90
C13 2.27 -0.15 0.54
H14 -3.07 0.08 0.49
H15 -3.82 -0.50 -1.03
H16 -3.79 1.23 -0.68
H17 -1.65 2.36 -1.00
H18 -0.95 1.20 0.18
H19 -0.15 1.52 -2.66
H20 1.78 0.04 -2.06
H21 0.18 -0.79 -2.04
H22 -0.69 -1.64 -0.03
H23 -0.27 -2.33 2.39
H24 3.42 -0.22 2.41
H25 2.96 0.45 0.11

Forces:
C1 4.13 3.52 0.42
O2 -1.52 2.32 2.65
C3 -0.26 0.85 -2.93
C4 -0.25 1.29 2.20
Cl5 -0.77 -0.62 -0.40
C6 -1.04 -2.73 -1.75
C7 -0.34 0.10 -1.07
C8 0.24 -0.86 5.23
C9 0.01 1.14 -3.58
C10 -5.18 -3.00 0.17
F11 0.42 -0.15 1.10
C12 4.91 2.80 -2.35
C13 -1.29 -1.18 2.95
H14 -0.19 -0.32 -0.50
H15 -2.47 -3.04 -1.36
H16 0.42 -0.79 -0.14
H17 0.28 -1.93 0.23
H18 0.02 -0.39 1.48
H19 0.17 0.15 -1.11
H20 0.44 0.15 -0.38
H21 1.30 1.40 0.92
H22 -0.06 -0.20 -0.14
H23 -0.03 -0.34 0.33
H24 -1.00 -0.02 -0.57
H25 2.08 1.86 -1.40

C=C(C)/C=C/N(C)Cc1ccc([N+](=O)[O-])cc1

Energy above the relaxed shape: 8.37 eV

Positions:
C1 4.61 -0.27 0.70
C2 3.61 0.52 0.29
C3 3.82 1.17 -1.39
C4 2.36 0.66 0.82
C5 1.32 1.35 0.22
N6 0.05 1.50 0.85
C7 -0.19 0.77 2.27
C8 -0.97 1.78 0.00
C9 -1.70 0.51 -0.33
C10 -3.17 0.24 -0.03
C11 -3.89 -1.01 -0.52
C12 -3.09 -1.95 -0.83
N13 -3.73 -3.22 -1.15
O14 -5.14 -3.45 -1.08
O15 -3.09 -4.14 -1.60
C16 -1.71 -2.03 -1.05
C17 -1.00 -0.68 -0.74
H18 5.66 -0.29 0.31
H19 4.34 -0.78 1.67
H20 4.79 0.78 -1.55
H21 3.42 2.15 -1.36
H22 3.02 0.56 -1.89
H23 2.24 0.15 1.76
H24 1.31 1.66 -0.63
H25 0.63 1.20 3.01
H26 -1.10 1.28 2.49
H27 -0.11 -0.19 2.16
H28 -0.68 2.29 -0.82
H29 -1.73 2.32 0.43
H30 -3.91 1.14 0.28
H31 -5.04 -0.96 -0.50
H32 -1.20 -2.65 -1.50
H33 -0.08 -0.51 -0.87

Forces:
C1 0.12 -0.17 1.65
C2 3.10 1.04 -5.80
C3 -2.88 -3.46 4.02
C4 -3.19 1.00 0.14
C5 -0.57 -5.10 12.17
N6 5.25 -1.24 3.32
C7 2.48 8.92 -1.30
C8 -3.55 -2.70 0.81
C9 -3.89 -4.34 0.04
C10 -0.63 1.26 -2.01
C11 -2.28 8.94 3.84
C12 2.70 -6.73 -2.44
N13 -6.03 -3.09 -1.39
O14 5.38 2.12 0.42
O15 0.75 0.41 0.38
C16 -2.40 12.19 5.49
C17 -9.17 -2.63 0.27
H18 -1.42 -0.15 0.30
H19 0.98 0.21 -0.86
H20 0.94 0.78 -0.87
H21 0.84 1.33 -0.31
H22 0.97 0.37 0.05
H23 -0.44 0.09 0.48
H24 0.48 3.90 -9.92
H25 -1.68 -0.99 -1.75
H26 -1.09 -0.69 0.80
H27 -0.14 -5.62 -0.46
H28 1.23 1.47 -2.73
H29 -1.36 1.83 1.25
H30 2.02 -2.03 -0.59
H31 2.17 -0.78 0.03
H32 4.23 -6.41 -3.80
H33 7.07 0.27 -1.25

COP(=O)(OC)O[C@@H]1C[C@@H](SC)CO1

Energy above the relaxed shape: 1.92 eV

Positions:
C1 3.22 -2.87 0.29
O2 2.18 -1.91 -0.10
P3 1.71 -0.85 1.03
O4 2.76 -0.05 1.69
O5 0.87 -1.82 1.99
C6 0.46 -1.14 3.26
O7 0.81 0.09 0.23
C8 -0.50 -0.46 -0.21
C9 -1.02 0.27 -1.50
C10 -1.52 1.58 -0.81
S11 -2.68 2.48 -1.85
C12 -1.57 3.03 -3.14
C13 -2.11 1.03 0.45
O14 -1.62 -0.29 0.69
H15 4.06 -2.30 0.65
H16 2.82 -3.54 1.09
H17 3.50 -3.38 -0.54
H18 1.28 -0.75 3.69
H19 -0.01 -1.96 3.86
H20 -0.31 -0.42 2.99
H21 -0.53 -1.54 -0.32
H22 -0.06 0.45 -2.14
H23 -1.70 -0.25 -1.96
H24 -0.60 2.19 -0.65
H25 -2.12 3.77 -3.77
H26 -0.78 3.73 -2.62
H27 -1.17 2.34 -3.73
H28 -1.92 1.74 1.23
H29 -3.17 0.93 0.27

Forces:
C1 -1.81 2.07 3.27
O2 0.07 0.19 0.98
P3 2.97 -1.81 0.84
O4 -0.74 -0.91 -0.30
O5 0.13 1.40 0.22
C6 -3.10 -2.73 -1.98
O7 -3.72 0.18 -1.19
C8 -2.06 -0.17 -0.86
C9 7.59 3.77 3.52
C10 1.92 -0.91 -2.04
S11 -0.48 0.01 0.06
C12 -0.72 5.79 3.21
C13 -1.22 0.29 -0.16
O14 2.13 1.16 -0.33
H15 0.23 -0.02 0.29
H16 0.39 0.50 -0.71
H17 0.60 -1.73 -2.83
H18 2.48 1.34 1.47
H19 0.52 0.78 -0.41
H20 0.17 0.10 0.23
H21 1.05 -0.28 -0.01
H22 -1.98 -0.19 0.71
H23 -4.07 -3.03 -2.59
H24 -0.87 -0.25 0.17
H25 0.07 -0.72 0.41
H26 -1.02 -1.64 -1.09
H27 1.84 -3.24 -2.28
H28 0.05 0.01 1.04
H29 -0.42 0.02 0.39

OCOCB(O)O

Energy above the relaxed shape: 0.62 eV

Positions:
O1 -2.12 -1.46 0.66
C2 -1.85 -0.09 0.71
O3 -0.83 0.30 -0.16
C4 0.46 -0.13 0.24
B5 1.52 0.45 -0.78
O6 1.10 1.19 -1.84
O7 2.84 0.20 -0.58
H8 -1.50 -1.93 1.23
H9 -1.59 0.21 1.73
H10 -2.75 0.42 0.37
H11 0.52 -1.23 0.25
H12 0.68 0.21 1.26
H13 -0.05 1.28 -1.83
H14 3.39 0.59 -1.26

Forces:
O1 -0.04 0.06 -0.04
C2 -0.06 -0.02 0.03
O3 0.01 0.01 0.00
C4 0.05 -0.05 0.03
B5 -0.35 0.09 -0.09
O6 -4.83 0.54 -0.14
O7 0.05 -0.01 0.01
H8 0.04 -0.02 0.04
H9 0.00 0.00 -0.02
H10 0.00 -0.01 0.00
H11 -0.01 0.02 -0.01
H12 -0.02 0.01 -0.01
H13 5.16 -0.62 0.23
H14 0.00 0.01 -0.02

CC(C)[C@@H](Cl)CC#N

Energy above the relaxed shape: 6.46 eV

Positions:
C1 -1.78 0.23 0.83
C2 -0.63 0.44 0.04
C3 -0.77 0.18 -1.51
C4 0.30 -0.64 0.68
Cl5 -0.11 -2.22 0.88
C6 1.94 -0.43 0.16
C7 2.38 1.04 0.13
N8 2.71 2.04 0.02
H9 -2.59 0.78 0.38
H10 -1.75 0.53 1.88
H11 -2.23 -0.77 0.69
H12 -0.15 1.27 0.02
H13 0.05 0.09 -2.12
H14 -1.41 0.49 -1.85
H15 -1.11 -0.94 -1.45
H16 0.62 -0.31 1.66
H17 2.71 -0.91 0.72
H18 1.90 -0.79 -0.88

Forces:
C1 -5.18 0.50 0.36
C2 1.40 -7.20 -2.81
C3 16.05 -14.11 13.17
C4 6.00 4.76 0.19
Cl5 -0.86 -2.99 -0.54
C6 -2.16 1.51 -1.64
C7 -6.30 -17.83 1.40
N8 5.25 15.96 -1.59
H9 -0.62 0.89 0.10
H10 0.34 -0.30 -0.11
H11 0.84 0.16 0.55
H12 3.00 5.98 1.33
H13 2.33 0.62 -0.94
H14 -20.00 11.10 -10.70
H15 0.44 1.24 -0.45
H16 -1.20 0.49 0.75
H17 0.05 -0.95 0.64
H18 0.62 0.17 0.27